Bonds broken and formed, computed (isolated molecules, 298.15 K, bond dissociation enthalpies in kJ/mol, machine-learned potential, ±1.9 kJ/mol)

Clc1nc(Br)co1 + ammonia, N → Nc1nc(Br)co1 + hydrogen chloride, Cl
Broken: C-Cl in Clc1nc(Br)co1 417, N-H in ammonia, N 449
Formed: C-N in Nc1nc(Br)co1 487, Cl-H in hydrogen chloride, Cl 431
ΔH = 866 - 918 = -52 kJ/mol

FC(F)(F)c1cocn1 + ammonia, N → Nc1cocn1 + fluoroform, FC(F)F
Broken: C-C in FC(F)(F)c1cocn1 481, N-H in ammonia, N 449
Formed: C-N in Nc1cocn1 461, C-H in fluoroform, FC(F)F 446
ΔH = 930 - 907 = 23 kJ/mol

Fc1coc(Br)n1 + methane, C → fluoromethane, CF + Brc1ncco1
Broken: F-C in Fc1coc(Br)n1 540, C-H in methane, C 438
Formed: F-C in fluoromethane, CF 461, C-H in Brc1ncco1 500
ΔH = 978 - 961 = 17 kJ/mol